## Electron affinities of radicals, calculated (isolated molecules, 298.15 K, machine-learned potential, ±2 kJ/mol)

radical	anion	electron affinity (kJ/mol)
CCN([NH])c1ccc(C(C)(C)C)cn1	CCN([NH-])c1ccc(C(C)(C)C)cn1	69
c1cc2c(cn1)N=N[N]2	c1cc2[n-]nnc2cn1	377